# Calculated isomers of C7H11NO4 (isolated molecules, 298.15 K, ±0.2 kcal/mol)

{"isomer": "CO[C@H]1C(=O)OC[C@H]1NC(C)=O", "delta_h_relative_to_the_lowest_isomer_listed_kcal_per_mol": 0.0}
{"isomer": "CO[C@H]1C(=O)OC[C@@H]1NC(C)=O", "delta_h_relative_to_the_lowest_isomer_listed_kcal_per_mol": 1.9}